Conformers, calculated (gas phase, atoms numbered as in the SMILES, hydrogens last, ±0.4 kJ/mol):

O/N=C\c1ccc2ncccc2c1:

conformer	shape	relative energy (kJ/mol)
1	H14-O1-N2-C3 -180°; N2-C3-C4-C5 179°	0.0
2	H14-O1-N2-C3 -180°; N2-C3-C4-C5 -1°	1.6

O/N=C/c1ccc[nH]1:

conformer	shape	relative energy (kJ/mol)
1	H9-O1-N2-C3 180°; N2-C3-C4-C5 180°	0.0
2	H9-O1-N2-C3 180°; N2-C3-C4-C5 0°	14.7

O/N=C/c1cccc(Br)n1:

conformer	shape	relative energy (kJ/mol)
1	H11-O1-N2-C3 180°; N2-C3-C4-C5 -1°	0.0
2	H11-O1-N2-C3 180°; N2-C3-C4-C5 180°	14.0

O/N=C\c1cccc(Br)n1:

conformer	shape	relative energy (kJ/mol)
1	H11-O1-N2-C3 0°; N2-C3-C4-C5 180°; hydrogen bond O1-H···N10 1.77 Å	0.0
2	H11-O1-N2-C3 180°; N2-C3-C4-C5 0°	0.4
3	H11-O1-N2-C3 -178°; N2-C3-C4-C5 159°	20.3

O/N=C\c1cccc(/C(=N/O)OC(F)(F)F)c1:

conformer	shape	relative energy (kJ/mol)
1	H18-O1-N2-C3 -180°; N2-C3-C4-C5 -1°; C7-C8-C9-N10 2°; C9-N10-O11-H23 -179°; C8-C9-O12-C13 -112°	0.0
2	H18-O1-N2-C3 180°; N2-C3-C4-C5 1°; C7-C8-C9-N10 -180°; C9-N10-O11-H23 -179°; C8-C9-O12-C13 -111°	0.2
3	H18-O1-N2-C3 180°; N2-C3-C4-C5 -177°; C7-C8-C9-N10 5°; C9-N10-O11-H23 -179°; C8-C9-O12-C13 -111°	0.4
4	H18-O1-N2-C3 -180°; N2-C3-C4-C5 179°; C7-C8-C9-N10 -174°; C9-N10-O11-H23 -179°; C8-C9-O12-C13 -112°	1.1

O/N=C\c1cccc(/C(=N\O)OC(F)(F)F)c1:

conformer	shape	relative energy (kJ/mol)
1	H18-O1-N2-C3 -179°; N2-C3-C4-C5 -1°; C7-C8-C9-N10 148°; C9-N10-O11-H23 -175°; C8-C9-O12-C13 168°	0.0
2	H18-O1-N2-C3 -179°; N2-C3-C4-C5 -3°; C7-C8-C9-N10 -151°; C9-N10-O11-H23 175°; C8-C9-O12-C13 -174°	0.1
3	H18-O1-N2-C3 180°; N2-C3-C4-C5 1°; C7-C8-C9-N10 31°; C9-N10-O11-H23 176°; C8-C9-O12-C13 -175°	0.4
4	H18-O1-N2-C3 180°; N2-C3-C4-C5 -179°; C7-C8-C9-N10 -34°; C9-N10-O11-H23 -175°; C8-C9-O12-C13 169°	0.6
5	H18-O1-N2-C3 179°; N2-C3-C4-C5 -175°; C7-C8-C9-N10 -145°; C9-N10-O11-H23 177°; C8-C9-O12-C13 -170°	1.3